**Isomers, computed (isolated molecules, 298.15 K)**

C8H12O2 (±0.02 eV):

| isomer | enthalpy above the lowest of these (eV) |
| --- | --- |
| C#CCC(C=C)(OC)OC | 2.883 |
| CC(=O)C/C=C(/C)[C@@H]1CO1 | 1.438 |
| CC(=O)O/C(C)=C\C1CC1 | 0.775 |
| C=CC/C=C(\C)C(=O)OC | 0.621 |
| C/C(=C\C1CC1)CC(=O)O | 0.433 |
| C=C(C)/C(C)=C/OC(C)=O | 0.232 |
| CC(=O)C/C=C(\C)C(C)=O | 0.118 |
| C=C(C)/C=C(/C)CC(=O)O | 0.000 |

C8H18N2S2 (±0.02 eV):

| isomer | enthalpy above the lowest of these (eV) |
| --- | --- |
| CS[C@@H]1CCCN[C@@H](SC)NC1 | 0.274 |
| C[C@@H]1CS[C@@H](N)[C@H](S)[C@H]1N(C)C | 0.000 |

C4H7F2NS (±0.016 eV):

| isomer | enthalpy above the lowest of these (eV) |
| --- | --- |
| CS[N@@]1C[C@@H]1C(F)F | 0.456 |
| CS[C@@H]1C[N@@]1C(F)F | 0.024 |
| CS[C@@H]1N[C@H]1C(F)F | 0.000 |

C7H12FNO (±0.02 eV):

| isomer | enthalpy above the lowest of these (eV) |
| --- | --- |
| CN(C)C/C=C/C(=O)CF | 1.516 |
| CC(C)(C)[C@@H]1C(=O)N[C@H]1F | 0.000 |

C12H13NO3 (±0.011 eV):

| isomer | enthalpy above the lowest of these (eV) |
| --- | --- |
| C=C[C@@H](O/C=C/Oc1ccccc1)C(N)=O | 0.084 |
| C=C[C@@H](O/C=C\Oc1ccccc1)C(N)=O | 0.000 |

C7H9NO3 (±0.009 eV):

| isomer | enthalpy above the lowest of these (eV) |
| --- | --- |
| C=CO[C@@H](C=C)/C=C\[N+](=O)[O-] | 0.030 |
| C=CO[C@@H](C=C)/C=C/[N+](=O)[O-] | 0.000 |